**Heats of reaction, computed (isolated molecules, 298.15 K, from a machine-learned potential, ±0.6 kcal/mol)**

reaction	heat of reaction (kcal/mol)	ΔG (kcal/mol)
CP(C)CCCCCO -> CP(C)CCCCC=O + [H][H]	16.0	7.3
CP(C)CCCCCO + C -> CCCO + CCCP(C)C	2.6	0.3
CP(C)CCCCCO + ClCl -> CP(C)C(Cl)CCCCO + Cl	-29.9	-28.3
CP(C)CCCCCO + C -> CCCCP(C)C + CCO	2.3	0.1
CP(C)CCCCCO + ClCl -> CP(C)CCC(Cl)CCO + Cl	-33.1	-32.1
CP(C)CCCCCO -> C=CCCCP(C)C + O	7.9	-3.0
CCC1COC(=O)C1 + ClCl -> CC(Cl)C1COC(=O)C1 + Cl	-31.2	-30.5
CCC1COC(=O)C1 + ClCl -> CCC1COC(=O)C1Cl + Cl	-26.1	-25.4
CCC1COC(=O)C1 + C -> CC + CC1COC(=O)C1	2.7	1.9